Calculated conformers (gas phase, atoms numbered as in the SMILES, hydrogens last, ±0.4 kJ/mol):

O=C(/C=C\C1CCC1)Cc1ccccc1

{"conformer": "1", "shape": "O1-C2-C3-C4 13°; C3-C4-C5-C6 -92°; O1-C2-C9-C10 105°; C2-C9-C10-C11 -63°", "delta_e_kj_per_mol": 0.00}
{"conformer": "2", "shape": "O1-C2-C3-C4 -15°; C3-C4-C5-C6 98°; O1-C2-C9-C10 -106°; C2-C9-C10-C11 65°", "delta_e_kj_per_mol": 0.02}
{"conformer": "3", "shape": "O1-C2-C3-C4 -12°; C3-C4-C5-C6 96°; O1-C2-C9-C10 112°; C2-C9-C10-C11 111°", "delta_e_kj_per_mol": 0.39}
{"conformer": "4", "shape": "O1-C2-C3-C4 5°; C3-C4-C5-C6 175°; O1-C2-C9-C10 111°; C2-C9-C10-C11 -60°", "delta_e_kj_per_mol": 0.48}
{"conformer": "5", "shape": "O1-C2-C3-C4 7°; C3-C4-C5-C6 167°; O1-C2-C9-C10 -118°; C2-C9-C10-C11 -120°", "delta_e_kj_per_mol": 0.64}

Cn1c(B(O)OC(C)(C)C)nc2cc(Cl)ccc21

{"conformer": "1", "shape": "N2-C3-B4-O5 -180°; C3-B4-O5-H22 0°; C3-B4-O6-C7 179°; B4-O6-C7-C8 62°; hydrogen bond O5-H···N11 2.20 Å", "delta_e_kj_per_mol": 0.00}
{"conformer": "2", "shape": "N2-C3-B4-O5 46°; C3-B4-O5-H22 7°; C3-B4-O6-C7 -173°; B4-O6-C7-C8 176°", "delta_e_kj_per_mol": 40.38}

Cc1ccccc1Sc1cccc2ccccc12

{"conformer": "1", "shape": "C6-C7-S8-C9 -13°; C7-S8-C9-C10 112°", "delta_e_kj_per_mol": 0.00}
{"conformer": "2", "shape": "C6-C7-S8-C9 -110°; C7-S8-C9-C10 15°", "delta_e_kj_per_mol": 1.62}
{"conformer": "3", "shape": "C6-C7-S8-C9 -131°; C7-S8-C9-C10 -128°", "delta_e_kj_per_mol": 4.90}

COc1csc(C=O)n1

{"conformer": "1", "shape": "C1-O2-C3-C4 180°; S5-C6-C7-O8 0°", "delta_e_kj_per_mol": 0.00}
{"conformer": "2", "shape": "C1-O2-C3-C4 0°; S5-C6-C7-O8 0°", "delta_e_kj_per_mol": 4.25}
{"conformer": "3", "shape": "C1-O2-C3-C4 -179°; S5-C6-C7-O8 180°", "delta_e_kj_per_mol": 13.19}
{"conformer": "4", "shape": "C1-O2-C3-C4 0°; S5-C6-C7-O8 -180°", "delta_e_kj_per_mol": 21.28}

COc1csc2ccc(C/C=C/C=O)cc12

{"conformer": "1", "shape": "C1-O2-C3-C4 -1°; C8-C9-C10-C11 83°; C9-C10-C11-C12 3°; C11-C12-C13-O14 -180°", "delta_e_kj_per_mol": 0.00}
{"conformer": "2", "shape": "C1-O2-C3-C4 0°; C8-C9-C10-C11 87°; C9-C10-C11-C12 1°; C11-C12-C13-O14 180°", "delta_e_kj_per_mol": 0.07}
{"conformer": "3", "shape": "C1-O2-C3-C4 0°; C8-C9-C10-C11 69°; C9-C10-C11-C12 -119°; C11-C12-C13-O14 180°", "delta_e_kj_per_mol": 0.23}
{"conformer": "4", "shape": "C1-O2-C3-C4 0°; C8-C9-C10-C11 -109°; C9-C10-C11-C12 -120°; C11-C12-C13-O14 179°", "delta_e_kj_per_mol": 1.49}
{"conformer": "5", "shape": "C1-O2-C3-C4 0°; C8-C9-C10-C11 -86°; C9-C10-C11-C12 -2°; C11-C12-C13-O14 -1°", "delta_e_kj_per_mol": 7.53}

O=C1N[C@H](Oc2ccccc2)[C@H]1S

{"conformer": "1", "shape": "N3-C4-O5-C6 179°; C4-O5-C6-C7 10°; C4-C12-S13-H22 64°", "delta_e_kj_per_mol": 0.00}
{"conformer": "2", "shape": "N3-C4-O5-C6 -180°; C4-O5-C6-C7 -175°; C4-C12-S13-H22 118°", "delta_e_kj_per_mol": 1.53}
{"conformer": "3", "shape": "N3-C4-O5-C6 77°; C4-O5-C6-C7 -2°; C4-C12-S13-H22 67°", "delta_e_kj_per_mol": 3.35}
{"conformer": "4", "shape": "N3-C4-O5-C6 77°; C4-O5-C6-C7 179°; C4-C12-S13-H22 132°", "delta_e_kj_per_mol": 3.35}
{"conformer": "5", "shape": "N3-C4-O5-C6 75°; C4-O5-C6-C7 -103°; C4-C12-S13-H22 130°", "delta_e_kj_per_mol": 8.99}